Computed isomers of C15H20BrN7O (gas phase, 298.15 K, machine-learned potential, ±0.3 kcal/mol)

| isomer | enthalpy above the lowest of these (kcal/mol) |
| --- | --- |
| Br[C@@H](c1nnon1)[C@@H](/C=N\[C@H]1C[C@H]2CCCC[C@H]2C1)n1cncn1 | 5.6 |
| Br[C@@H](c1nnon1)[C@@H](/C=N\C1C[C@H]2CCCC[C@@H]2C1)n1cncn1 | 5.2 |
| Br[C@@H](c1nnon1)[C@H](/C=N/C1C[C@H]2CCCC[C@@H]2C1)n1cncn1 | 0.2 |
| Br[C@@H](c1nnon1)[C@@H](/C=N/C1C[C@@H]2CCCC[C@H]2C1)n1cncn1 | 0.0 |